A distorted molecule, computed positions (bohr) and forces (hartree/bohr, ±0.00018). Atoms in the order of the SMILES, hydrogens last

## CC[C@H]1C=CCC[C@@H]1C(C)(C)C

Energy above the relaxed shape: 0.0770 hartree

atom  x (bohr)  y (bohr)  z (bohr)  Fx (hartree/bohr)  Fy (hartree/bohr)  Fz (hartree/bohr)
C1    -0.646    -2.047    5.757     0.0690             0.0161             -0.0671
C2    -2.622    -1.710    3.759     0.0344             0.0597             -0.0268
C3    -1.500    -1.545    0.990     0.0374             -0.0425            0.0214
C4    -3.504    -2.042    -0.956    0.0178             -0.0593            0.0379
C5    -4.279    -0.497    -2.666    -0.0031            0.0640             -0.0323
C6    -3.187    2.252     -2.819    0.0079             -0.0480            -0.0240
C7    -1.815    2.980     -0.454    0.0094             -0.0470            0.0058
C8    0.052     0.843     0.439     -0.0339            0.0356             0.0632
C9    2.357     0.384     -0.963    0.0529             0.0124             -0.1004
C10   2.051     -1.280    -3.460    0.0022             0.0505             -0.0193
C11   3.662     2.841     -1.943    -0.0630            0.0335             -0.0292
C12   4.418     -0.818    0.443     -0.0039            0.0004             0.0775
H13   -1.376    -2.034    7.466     -0.0404            -0.0070            0.0846
H14   0.856     -0.466    5.910     -0.0231            -0.0232            -0.0135
H15   0.367     -3.823    5.422     0.0005             0.0033             0.0041
H16   -3.678    0.038     4.161     0.0006             -0.0030            -0.0042
H17   -3.909    -3.148    3.795     -0.0339            -0.0417            0.0022
H18   0.047     -3.314    0.957     -0.0425            0.0402             -0.0023
H19   -4.224    -4.006    -0.939    0.0003             0.0128             0.0019
H20   -5.738    -1.022    -4.008    0.0029             0.0009             0.0001
H21   -4.764    3.420     -3.026    -0.0240            0.0244             -0.0113
H22   -1.990    2.303     -4.606    -0.0138            0.0068             0.0233
H23   -0.811    4.673     -0.664    0.0116             0.0267             -0.0018
H24   -3.158    3.140     1.103     -0.0015            0.0045             -0.0024
H25   0.775     1.701     2.324     -0.0119            -0.0179            -0.0218
H26   3.938     -1.502    -4.405    -0.0175            0.0026             0.0102
H27   0.698     -0.365    -4.899    0.0220             -0.0144            0.0233
H28   1.343     -3.047    -2.975    -0.0124            -0.0346            0.0049
H29   3.793     4.216     -0.438    0.0090             0.0023             0.0084
H30   5.468     2.525     -2.850    0.0006             -0.0024            0.0006
H31   2.285     3.942     -3.400    0.0339             -0.0282            0.0266
H32   6.164     -1.074    -0.390    0.0285             -0.0100            -0.0370
H33   5.071     0.300     2.112     -0.0143            0.0017             -0.0058
H34   3.827     -2.547    1.299     -0.0017            -0.0192            0.0036